Calculated conformers (isolated molecules, atoms numbered as in the SMILES, hydrogens last, ±0.004 eV)

NC(=O)Nc1cncnn1

conformer,shape,relative energy (eV)
1,H11-N1-C2-O3 0°; N1-C2-N4-C5 -1°; C2-N4-C5-C6 180°; hydrogen bond N1-H···N10 1.96 Å,0.000
2,H11-N1-C2-O3 155°; N1-C2-N4-C5 -177°; C2-N4-C5-C6 -10°,0.074
3,H11-N1-C2-O3 147°; N1-C2-N4-C5 -6°; C2-N4-C5-C6 -28°,0.246

NC(=O)Nc1nc(Cl)nnc1O

conformer,shape,relative energy (eV)
1,H13-N1-C2-O3 179°; N1-C2-N4-C5 1°; C2-N4-C5-N6 0°; N10-C11-O12-H16 0°; hydrogen bond N1-H···N6 1.99 Å,0.000
2,H13-N1-C2-O3 162°; N1-C2-N4-C5 -170°; C2-N4-C5-N6 155°; N10-C11-O12-H16 -161°; hydrogen bond O12-H···O3 1.62 Å,0.262